**Calculated geometry of CC(C)NC(=S)NC1CCC1, C8H16N2S (isolated molecules, Å, at the energy minimum)**

27
CC(C)NC(=S)NC1CCC1 C8H16N2S
C 1.4150 -1.7836 2.2577
C 1.9805 -1.0786 1.0372
C 2.4123 -2.0650 -0.0378
N 0.9711 -0.1574 0.5306
C 1.2469 0.9318 -0.2173
S 2.7919 1.4740 -0.5533
N 0.1615 1.5915 -0.6910
C -1.2060 1.3063 -0.3528
C -1.9341 0.1061 -1.0141
C -3.1881 1.0018 -1.1099
C -2.2628 2.2314 -0.9742
H 0.5325 -2.3693 1.9905
H 1.1368 -1.0700 3.0310
H 2.1530 -2.4705 2.6675
H 2.8334 -0.4639 1.3201
H 1.5693 -2.6887 -0.3413
H 2.7919 -1.5311 -0.9062
H 3.1995 -2.7164 0.3414
H 0.0196 -0.4864 0.5463
H 0.3774 2.4184 -1.2193
H -1.3287 1.2689 0.7341
H -2.0141 -0.8264 -0.4572
H -1.5055 -0.0915 -1.9954
H -3.7924 0.9251 -2.0087
H -3.8293 0.8879 -0.2382
H -1.9314 2.5753 -1.9540
H -2.6000 3.0803 -0.3857

Rotational constants (GHz): 1.331, 0.560, 0.438